Bonds broken and formed (computed, isolated molecules, 298.15 K, bond dissociation enthalpies in kcal/mol, ±0.6 kcal/mol):

CC(=O)OC=CCCc1ccccc1 + N -> NCc1ccccc1 + CC=COC(C)=O: ΔH 11.4 kcal/mol
  broken: C-C in CC(=O)OC=CCCc1ccccc1 63.6, N-H in N 107.2
  formed: C-N in NCc1ccccc1 73.0, C-H in CC=COC(C)=O 86.4